# Conformers, computed (gas phase, atoms numbered as in the SMILES, hydrogens last, from a machine-learned potential, ±0.004 eV)

## C=C[C@@H](C#CC)C[C@@H](C=C)[N+](=O)[O-]

{"conformer": "1", "shape": "C1-C2-C3-C4 124°; C2-C3-C7-C8 178°; C3-C7-C8-C9 -180°; C7-C8-C9-C10 -122°; C7-C8-N11-O12 125°", "energy_above_the_lowest_ev": 0.000}
{"conformer": "2", "shape": "C1-C2-C3-C4 126°; C2-C3-C7-C8 -180°; C3-C7-C8-C9 176°; C7-C8-C9-C10 115°; C7-C8-N11-O12 144°", "energy_above_the_lowest_ev": 0.033}
{"conformer": "3", "shape": "C1-C2-C3-C4 126°; C2-C3-C7-C8 -178°; C3-C7-C8-C9 177°; C7-C8-C9-C10 0°; C7-C8-N11-O12 153°", "energy_above_the_lowest_ev": 0.036}
{"conformer": "4", "shape": "C1-C2-C3-C4 123°; C2-C3-C7-C8 68°; C3-C7-C8-C9 170°; C7-C8-C9-C10 -123°; C7-C8-N11-O12 134°", "energy_above_the_lowest_ev": 0.063}
{"conformer": "5", "shape": "C1-C2-C3-C4 133°; C2-C3-C7-C8 -53°; C3-C7-C8-C9 174°; C7-C8-C9-C10 -119°; C7-C8-N11-O12 118°", "energy_above_the_lowest_ev": 0.072}

## C=C[C@@H](C#N)C[C@@H](C=C)C(C)(C)C

{"conformer": "1", "shape": "C1-C2-C3-C4 -5°; C2-C3-C6-C7 154°; C3-C6-C7-C8 52°; C6-C7-C8-C9 -120°; C6-C7-C10-C11 -69°", "energy_above_the_lowest_ev": 0.000}
{"conformer": "2", "shape": "C1-C2-C3-C4 121°; C2-C3-C6-C7 64°; C3-C6-C7-C8 66°; C6-C7-C8-C9 24°; C6-C7-C10-C11 -177°", "energy_above_the_lowest_ev": 0.002}
{"conformer": "3", "shape": "C1-C2-C3-C4 -11°; C2-C3-C6-C7 58°; C3-C6-C7-C8 62°; C6-C7-C8-C9 27°; C6-C7-C10-C11 63°", "energy_above_the_lowest_ev": 0.017}
{"conformer": "4", "shape": "C1-C2-C3-C4 120°; C2-C3-C6-C7 157°; C3-C6-C7-C8 52°; C6-C7-C8-C9 -121°; C6-C7-C10-C11 170°", "energy_above_the_lowest_ev": 0.036}
{"conformer": "5", "shape": "C1-C2-C3-C4 128°; C2-C3-C6-C7 -80°; C3-C6-C7-C8 65°; C6-C7-C8-C9 -121°; C6-C7-C10-C11 180°", "energy_above_the_lowest_ev": 0.047}

## C=C[C@@H](C#N)C[C@H](C=C)C(C)(C)C

{"conformer": "1", "shape": "C1-C2-C3-C4 -4°; C2-C3-C6-C7 175°; C3-C6-C7-C8 -65°; C6-C7-C8-C9 113°; C6-C7-C10-C11 180°", "energy_above_the_lowest_ev": 0.000}
{"conformer": "2", "shape": "C1-C2-C3-C4 124°; C2-C3-C6-C7 179°; C3-C6-C7-C8 -63°; C6-C7-C8-C9 114°; C6-C7-C10-C11 180°", "energy_above_the_lowest_ev": 0.028}
{"conformer": "3", "shape": "C1-C2-C3-C4 -126°; C2-C3-C6-C7 179°; C3-C6-C7-C8 -61°; C6-C7-C8-C9 114°; C6-C7-C10-C11 -62°", "energy_above_the_lowest_ev": 0.057}
{"conformer": "4", "shape": "C1-C2-C3-C4 124°; C2-C3-C6-C7 177°; C3-C6-C7-C8 -66°; C6-C7-C8-C9 -24°; C6-C7-C10-C11 -65°", "energy_above_the_lowest_ev": 0.083}
{"conformer": "5", "shape": "C1-C2-C3-C4 -3°; C2-C3-C6-C7 -52°; C3-C6-C7-C8 -59°; C6-C7-C8-C9 125°; C6-C7-C10-C11 -173°", "energy_above_the_lowest_ev": 0.105}

## C=C[C@@H](C#N)C[C@H](C=C)C(C)C

{"conformer": "1", "shape": "C1-C2-C3-C4 -4°; C2-C3-C6-C7 174°; C3-C6-C7-C8 -66°; C6-C7-C8-C9 118°; C6-C7-C10-C11 -70°", "energy_above_the_lowest_ev": 0.000}
{"conformer": "2", "shape": "C1-C2-C3-C4 124°; C2-C3-C6-C7 -179°; C3-C6-C7-C8 -57°; C6-C7-C8-C9 112°; C6-C7-C10-C11 -179°", "energy_above_the_lowest_ev": 0.001}
{"conformer": "3", "shape": "C1-C2-C3-C4 -4°; C2-C3-C6-C7 173°; C3-C6-C7-C8 -71°; C6-C7-C8-C9 -15°; C6-C7-C10-C11 -70°", "energy_above_the_lowest_ev": 0.029}
{"conformer": "4", "shape": "C1-C2-C3-C4 -125°; C2-C3-C6-C7 178°; C3-C6-C7-C8 -63°; C6-C7-C8-C9 118°; C6-C7-C10-C11 56°", "energy_above_the_lowest_ev": 0.056}
{"conformer": "5", "shape": "C1-C2-C3-C4 -7°; C2-C3-C6-C7 57°; C3-C6-C7-C8 178°; C6-C7-C8-C9 117°; C6-C7-C10-C11 59°", "energy_above_the_lowest_ev": 0.064}

## C=C[C@@H](C#N)C[C@@H](C=C)C(F)F

{"conformer": "1", "shape": "C1-C2-C3-C4 119°; C2-C3-C6-C7 65°; C3-C6-C7-C8 66°; C6-C7-C8-C9 -120°; C6-C7-C10-F11 -58°", "energy_above_the_lowest_ev": 0.000}
{"conformer": "2", "shape": "C1-C2-C3-C4 126°; C2-C3-C6-C7 -175°; C3-C6-C7-C8 172°; C6-C7-C8-C9 -119°; C6-C7-C10-F11 -53°", "energy_above_the_lowest_ev": 0.034}
{"conformer": "3", "shape": "C1-C2-C3-C4 -3°; C2-C3-C6-C7 179°; C3-C6-C7-C8 169°; C6-C7-C8-C9 106°; C6-C7-C10-F11 -46°", "energy_above_the_lowest_ev": 0.048}
{"conformer": "4", "shape": "C1-C2-C3-C4 122°; C2-C3-C6-C7 65°; C3-C6-C7-C8 69°; C6-C7-C8-C9 16°; C6-C7-C10-F11 60°", "energy_above_the_lowest_ev": 0.055}
{"conformer": "5", "shape": "C1-C2-C3-C4 -6°; C2-C3-C6-C7 176°; C3-C6-C7-C8 155°; C6-C7-C8-C9 -120°; C6-C7-C10-F11 173°", "energy_above_the_lowest_ev": 0.067}

## C=C[C@@H](C#N)C[C@H](C=C)C1CC1

{"conformer": "1", "shape": "C1-C2-C3-C4 124°; C2-C3-C6-C7 179°; C3-C6-C7-C8 -61°; C6-C7-C8-C9 115°; C6-C7-C10-C11 -155°", "energy_above_the_lowest_ev": 0.000}
{"conformer": "2", "shape": "C1-C2-C3-C4 -4°; C2-C3-C6-C7 175°; C3-C6-C7-C8 -62°; C6-C7-C8-C9 117°; C6-C7-C10-C11 83°", "energy_above_the_lowest_ev": 0.022}
{"conformer": "3", "shape": "C1-C2-C3-C4 124°; C2-C3-C6-C7 175°; C3-C6-C7-C8 -69°; C6-C7-C8-C9 -13°; C6-C7-C10-C11 -152°", "energy_above_the_lowest_ev": 0.050}
{"conformer": "4", "shape": "C1-C2-C3-C4 -5°; C2-C3-C6-C7 66°; C3-C6-C7-C8 -176°; C6-C7-C8-C9 -2°; C6-C7-C10-C11 -91°", "energy_above_the_lowest_ev": 0.077}
{"conformer": "5", "shape": "C1-C2-C3-C4 124°; C2-C3-C6-C7 -179°; C3-C6-C7-C8 -57°; C6-C7-C8-C9 114°; C6-C7-C10-C11 -28°", "energy_above_the_lowest_ev": 0.088}